Reaction thermochemistry, computed (gas phase, 298.15 K, machine-learned potential, ±3 kJ/mol):

reaction	type	heat of reaction (kJ/mol)	Gibbs energy of reaction (kJ/mol)
ONc1cnsn1 + O[N+](=O)[O-] → O=[N+]([O-])c1nsnc1NO + O	nitration of the aromatic ring with nitric acid	-98.8	-92.5